Enthalpies of isomers (calculated, isolated molecules, 298.15 K, machine-learned potential, ±0.3 kcal/mol)

C6H10O2Si:

isomer,relative enthalpy (kcal/mol)
COC(=O)/C=C\C=C/[SiH3],3.5
COC(=O)/C=C/C=C\[SiH3],1.7
COC(=O)/C=C\C=C\[SiH3],1.6
COC(=O)/C=C/C=C/[SiH3],0.0

C17H25N3O2S:

isomer,relative enthalpy (kcal/mol)
OCC/C(=C/[C@@H]1CN[C@H](/C=N/O)S1)c1[nH]cc2c1CCCCC2,0.0
OCC/C(=C/[C@@H]1CN[C@H](/C=N\O)S1)c1[nH]cc2c1CCCCC2,2.3
OCC/C(=C/[C@@H]1CN[C@@H](/C=N/O)S1)c1[nH]cc2c1CCCCC2,2.1
OCC/C(=C\[C@@H]1CN[C@@H](/C=N\O)S1)c1[nH]cc2c1CCCCC2,1.7